## Conformers (calculated, isolated molecules, atoms numbered as in the SMILES, hydrogens last, from a machine-learned potential, ±0.4 kJ/mol)

### C=C/C=N/OC(=O)C[N+](=O)[O-]

conformer: shape | relative energy (kJ/mol)
1: C1-C2-C3-N4 180°; C3-N4-O5-C6 175°; N4-O5-C6-O7 178°; O5-C6-C8-N9 -63°; C6-C8-N9-O10 156° | 0.00
2: C1-C2-C3-N4 180°; C3-N4-O5-C6 180°; N4-O5-C6-O7 -180°; O5-C6-C8-N9 180°; C6-C8-N9-O10 -89° | 0.67
3: C1-C2-C3-N4 180°; C3-N4-O5-C6 -178°; N4-O5-C6-O7 1°; O5-C6-C8-N9 -6°; C6-C8-N9-O10 -87° | 3.00
4: C1-C2-C3-N4 -180°; C3-N4-O5-C6 180°; N4-O5-C6-O7 -1°; O5-C6-C8-N9 177°; C6-C8-N9-O10 -88° | 4.55

### C=C/C=N/OC(=O)C[SiH3]

1: C1-C2-C3-N4 -179°; C3-N4-O5-C6 180°; N4-O5-C6-O7 -179°; O5-C6-C8-Si9 -84° | 0.00
2: C1-C2-C3-N4 -180°; C3-N4-O5-C6 -180°; N4-O5-C6-O7 -1°; O5-C6-C8-Si9 -92° | 0.69
3: C1-C2-C3-N4 180°; C3-N4-O5-C6 180°; N4-O5-C6-O7 180°; O5-C6-C8-Si9 -180° | 4.07
4: C1-C2-C3-N4 180°; C3-N4-O5-C6 -180°; N4-O5-C6-O7 0°; O5-C6-C8-Si9 180° | 4.32